# Bond strengths (computed, isolated molecules, 298.15 K, some bonds left out, machine-learned potential, ±0.5 kcal/mol)

## O=C(O)CCCO[N+](=O)[O-]

bond	radicals formed	bond dissociation enthalpy (kcal/mol)
N-O	[O]CCCC(=O)O + O=[N+][O-]	41.1
C-O	[CH2]CCC(=O)O + [O][N+](=O)[O-]	83.9
C-C	[CH2]C(=O)O + [CH2]CO[N+](=O)[O-]	87.5
C-C	[CH2]CC(=O)O + [CH2]O[N+](=O)[O-]	90.9
C-C	O=[C]O + [CH2]CCO[N+](=O)[O-]	93.8
C-H	O=C(O)[CH]CCO[N+](=O)[O-] + hydrogen atom, [H]	95.4
C-H	O=C(O)C[CH]CO[N+](=O)[O-] + hydrogen atom, [H]	100.8
C-O	O=[C]CCCO[N+](=O)[O-] + hydroxyl radical, [OH]	110.2
O-H	[O]C(=O)CCCO[N+](=O)[O-] + hydrogen atom, [H]	110.8

## CCN1CCC(Cl)CC1

bond	radicals formed	bond dissociation enthalpy (kcal/mol)
C-N	ethyl radical, [CH2]C + ClC1CC[N]CC1	80.7
C-C	methyl radical, [CH3] + [CH2]N1CCC(Cl)CC1	81.7
C-Cl	CCN1CC[CH]CC1 + chlorine atom, [Cl]	86.3
C-H	CCN1[CH]CC(Cl)CC1 + hydrogen atom, [H]	92.0
C-H	C[CH]N1CCC(Cl)CC1 + hydrogen atom, [H]	92.4
C-H	CCN1CC[C](Cl)CC1 + hydrogen atom, [H]	96.7
C-H	CCN1C[CH]C(Cl)CC1 + hydrogen atom, [H]	99.5
C-H	[CH2]CN1CCC(Cl)CC1 + hydrogen atom, [H]	101.3